Computed conformers (isolated molecules, atoms numbered as in the SMILES, hydrogens last, ±0.004 eV)

C=C[C@@H]1N[C@@H]2S[C@@H](B(O)O)[C@H](NC(C)=O)C[C@@H]2[C@H]1Br:

{"conformer": "1", "shape": "C1-C2-C3-N4 -130°; S6-C7-B8-O9 167°; C7-B8-O9-H27 6°; C7-B8-O10-H28 0°; C7-C11-N12-C13 80°; hydrogen bond O9-H···O15 1.78 Å", "energy_above_the_lowest_ev": 0.000}
{"conformer": "2", "shape": "C1-C2-C3-N4 6°; S6-C7-B8-O9 -15°; C7-B8-O9-H27 0°; C7-B8-O10-H28 5°; C7-C11-N12-C13 83°; hydrogen bond O10-H···O15 1.78 Å", "energy_above_the_lowest_ev": 0.017}
{"conformer": "3", "shape": "C1-C2-C3-N4 -128°; S6-C7-B8-O9 171°; C7-B8-O9-H27 7°; C7-B8-O10-H28 -1°; C7-C11-N12-C13 77°; hydrogen bond O9-H···O15 1.81 Å", "energy_above_the_lowest_ev": 0.104}
{"conformer": "4", "shape": "C1-C2-C3-N4 -120°; S6-C7-B8-O9 -89°; C7-B8-O9-H27 -14°; C7-B8-O10-H28 -177°; C7-C11-N12-C13 55°", "energy_above_the_lowest_ev": 0.196}
{"conformer": "5", "shape": "C1-C2-C3-N4 -122°; S6-C7-B8-O9 76°; C7-B8-O9-H27 -180°; C7-B8-O10-H28 178°; C7-C11-N12-C13 61°", "energy_above_the_lowest_ev": 0.276}

CP(C)CC(=O)O/N=C/Cl:

{"conformer": "1", "shape": "C1-P2-C4-C5 -43°; P2-C4-C5-O6 -80°; C4-C5-O7-N8 -172°; C5-O7-N8-C9 -177°", "energy_above_the_lowest_ev": 0.000}
{"conformer": "2", "shape": "C1-P2-C4-C5 46°; P2-C4-C5-O6 83°; C4-C5-O7-N8 -4°; C5-O7-N8-C9 178°", "energy_above_the_lowest_ev": 0.016}
{"conformer": "3", "shape": "C1-P2-C4-C5 73°; P2-C4-C5-O6 -85°; C4-C5-O7-N8 -176°; C5-O7-N8-C9 178°", "energy_above_the_lowest_ev": 0.050}
{"conformer": "4", "shape": "C1-P2-C4-C5 -175°; P2-C4-C5-O6 96°; C4-C5-O7-N8 -4°; C5-O7-N8-C9 172°", "energy_above_the_lowest_ev": 0.054}

C#C[C@@]1(NC(=O)Oc2nnc3c(n2)NCCCC3)CCOC1:

{"conformer": "1", "shape": "C2-C3-N4-C5 60°; C3-N4-C5-O6 11°; N4-C5-O7-C8 -174°; C5-O7-C8-N9 -108°", "energy_above_the_lowest_ev": 0.000}
{"conformer": "2", "shape": "C2-C3-N4-C5 67°; C3-N4-C5-O6 -10°; N4-C5-O7-C8 172°; C5-O7-C8-N9 113°", "energy_above_the_lowest_ev": 0.005}
{"conformer": "3", "shape": "C2-C3-N4-C5 179°; C3-N4-C5-O6 -1°; N4-C5-O7-C8 179°; C5-O7-C8-N9 101°", "energy_above_the_lowest_ev": 0.038}
{"conformer": "4", "shape": "C2-C3-N4-C5 176°; C3-N4-C5-O6 5°; N4-C5-O7-C8 177°; C5-O7-C8-N9 -88°", "energy_above_the_lowest_ev": 0.045}
{"conformer": "5", "shape": "C2-C3-N4-C5 -66°; C3-N4-C5-O6 -18°; N4-C5-O7-C8 172°; C5-O7-C8-N9 111°", "energy_above_the_lowest_ev": 0.066}